## Effects of one substituent (calculated, isolated molecules, 298.15 K, from a machine-learned potential, ±2 kJ/mol)

### Bond dissociation enthalpy

| substituent | molecule | product | bond dissociation enthalpy (kJ/mol) |
| --- | --- | --- | --- |
| vinyl | C=CCC(O)CN | C=C[CH]C(O)CN + [H] | 364 |
| ethynyl | C#CCC(O)CN | C#C[CH]C(O)CN + [H] | 377 |
| hydroxy | NCC(O)CO | NCC(O)[CH]O + [H] | 399 |
| methoxycarbonyl | COC(=O)CC(O)CN | COC(=O)[CH]C(O)CN + [H] | 401 |
| cyclopropyl | NCC(O)CC1CC1 | NCC(O)[CH]C1CC1 + [H] | 412 |
| tert-butyl | CC(C)(C)CC(O)CN | CC(C)(C)[CH]C(O)CN + [H] | 418 |
| methyl | CCC(O)CN | C[CH]C(O)CN + [H] | 419 |
| methylsulfonyloxy | CS(=O)(=O)OCC(O)CN | CS(=O)(=O)O[CH]C(O)CN + [H] | 424 |

| substituent | molecule | product | bond dissociation enthalpy (kJ/mol) |
| --- | --- | --- | --- |
| tert-butyl | CC(C)(C)C(C)(C)CCc1ccccc1 | [CH2]C(C)(CCc1ccccc1)C(C)(C)C + [H] | 421 |
| carbamoyl | CC(C)(CCc1ccccc1)C(N)=O | [CH2]C(C)(CCc1ccccc1)C(N)=O + [H] | 424 |
| isopropyl | CC(C)C(C)(C)CCc1ccccc1 | [CH2]C(C)(CCc1ccccc1)C(C)C + [H] | 425 |
| methylthio | CSC(C)(C)CCc1ccccc1 | [CH2]C(C)(CCc1ccccc1)SC + [H] | 426 |
| methyl | CC(C)(C)CCc1ccccc1 | [CH2]C(C)(C)CCc1ccccc1 + [H] | 426 |
| benzyl | CC(C)(CCc1ccccc1)Cc1ccccc1 | [CH2]C(C)(CCc1ccccc1)Cc1ccccc1 + [H] | 427 |
| phenyl | CC(C)(CCc1ccccc1)c1ccccc1 | [CH2]C(C)(CCc1ccccc1)c1ccccc1 + [H] | 428 |
| acetoxy | CC(=O)OC(C)(C)CCc1ccccc1 | [CH2]C(C)(CCc1ccccc1)OC(C)=O + [H] | 432 |

### Deprotonation enthalpy

| substituent | molecule | product | deprotonation enthalpy (kJ/mol) |
| --- | --- | --- | --- |
| carboxymethyl | NCC(C=O)CCC(=O)O | NC[C-](C=O)CCC(=O)O | 1417 |
| mercapto | NCC(C=O)CS | NC[C-](C=O)CS | 1476 |
| 2-thienyl | NCC(C=O)Cc1cccs1 | NC[C-](C=O)Cc1cccs1 | 1485 |
| silyl | NCC(C=O)C[SiH3] | NC[C-](C=O)C[SiH3] | 1489 |
| tert-butyl | CC(C)(C)CC(C=O)CN | CC(C)(C)C[C-](C=O)CN | 1498 |
| cyclopropyl | NCC(C=O)CC1CC1 | NC[C-](C=O)CC1CC1 | 1502 |
| H | CC(C=O)CN | C[C-](C=O)CN | 1511 |